Vibrations (calculated, isolated molecules, harmonic)

CN(C)/C(=C\c1ccco1)C1CC1, C11H15NO:

Harmonic vibrations (cm^-1): 44, 68, 89, 95, 125, 186, 207, 218, 249, 274, 291, 352, 384, 393, 467, 512, 608, 670, 692, 741, 753, 764, 801, 822, 836, 856, 878, 898, 900, 934, 967, 1001, 1030, 1053, 1074, 1086, 1092, 1113, 1123, 1136, 1147, 1176, 1183, 1206, 1218, 1233, 1260, 1264, 1311, 1368, 1422, 1426, 1446, 1469, 1477, 1493, 1505, 1507, 1513, 1527, 1534, 1611, 1687, 2970, 2972, 3075, 3083, 3140, 3143, 3147, 3153, 3158, 3209, 3232, 3249, 3259, 3280, 3291
Zero-point energy: 6.517 eV
Entropy at 298.15 K (vibrations below 60 cm^-1 counted as 60): 467.6 J/(mol K)
Rotational constants (GHz): 1.365, 0.517, 0.409

COCS(=O)(=O)c1ccccc1C[C@@H]1CC[C@@](/C=N/O)(CO)C1, C16H23NO5S:

Harmonic vibrations (cm^-1): 18, 27, 28, 41, 62, 70, 76, 90, 121, 125, 150, 156, 168, 184, 188, 218, 223, 231, 251, 269, 276, 308, 321, 349, 365, 373, 387, 409, 420, 422, 453, 458, 481, 486, 538, 555, 579, 586, 612, 682, 689, 747, 768, 773, 792, 829, 839, 875, 898, 905, 932, 936, 940, 962, 977, 980, 986, 1010, 1012, 1047, 1061, 1068, 1077, 1079, 1093, 1098, 1139, 1147, 1159, 1163, 1176, 1180, 1188, 1189, 1220, 1234, 1236, 1257, 1274, 1278, 1293, 1297, 1301, 1306, 1313, 1324, 1330, 1335, 1356, 1365, 1369, 1375, 1410, 1439, 1454, 1456, 1476, 1484, 1485, 1491, 1494, 1499, 1512, 1512, 1520, 1525, 1616, 1644, 1699, 3018, 3022, 3026, 3027, 3031, 3044, 3052, 3058, 3074, 3095, 3098, 3099, 3112, 3116, 3119, 3128, 3161, 3176, 3192, 3206, 3220, 3847, 3863
Zero-point energy: 10.379 eV
Entropy at 298.15 K (vibrations below 60 cm^-1 counted as 60): 677.5 J/(mol K)
Rotational constants (GHz): 0.413, 0.123, 0.105

CC1=C[C@@H]1C(F)F, C5H6F2:

Harmonic vibrations (cm^-1): 53, 118, 142, 271, 292, 381, 421, 532, 595, 726, 728, 956, 981, 1038, 1069, 1088, 1096, 1106, 1166, 1218, 1327, 1380, 1414, 1448, 1488, 1492, 1841, 3046, 3084, 3097, 3114, 3139, 3295
Zero-point energy: 2.675 eV
Entropy at 298.15 K (vibrations below 60 cm^-1 counted as 60): 356.5 J/(mol K)
Rotational constants (GHz): 5.082, 1.716, 1.357

CSCNC(=O)[C@@H](N)CCO, C6H14N2O2S:

Harmonic vibrations (cm^-1): 44, 49, 67, 76, 104, 176, 186, 207, 235, 264, 279, 303, 325, 355, 374, 410, 522, 556, 576, 702, 714, 752, 792, 816, 855, 885, 949, 954, 987, 1000, 1046, 1072, 1086, 1132, 1147, 1188, 1238, 1247, 1255, 1280, 1322, 1328, 1340, 1362, 1394, 1420, 1457, 1467, 1469, 1474, 1493, 1537, 1551, 1668, 1729, 3029, 3043, 3043, 3053, 3075, 3082, 3109, 3133, 3142, 3147, 3512, 3570, 3601, 3857
Zero-point energy: 5.803 eV
Entropy at 298.15 K (vibrations below 60 cm^-1 counted as 60): 480.5 J/(mol K)
Rotational constants (GHz): 1.393, 0.600, 0.536